# Isomers, computed (isolated molecules, 298.15 K)

## C7H6N2O (±0.5 kcal/mol)

isomer	relative enthalpy (kcal/mol)
C#Cc1cnc(CO)cn1	41.3
C#Cc1cnc(CO)nc1	34.6
COc1cccnc1C#N	11.8
C=Cc1ncc(C=O)cn1	10.7
COc1ncccc1C#N	1.9
N#Cc1cccnc1CO	0.0

## C9H18N2O2 (±0.6 kcal/mol)

isomer	relative enthalpy (kcal/mol)
CC(C)(C)N1CCC([N+](=O)[O-])CC1	57.3
COC(=O)N1CCC(N(C)C)CC1	0.0

## C14H11NO2 (±0.3 kcal/mol)

isomer	relative enthalpy (kcal/mol)
N#Cc1ccc(CO/C=C/c2ccco2)cc1	0.3
N#Cc1ccc(CO/C=C\c2ccco2)cc1	0.0